# Length of the C:C bond by substituent, computed (gas phase)

| substituent | molecule | length of the C:C bond (Å) |
| --- | --- | --- |
| chloro | Cc1nc(Cl)cs1 | 1.359 |
| carbamoyl | Cc1nc(C(N)=O)cs1 | 1.361 |
| aminomethyl | Cc1nc(CN)cs1 | 1.361 |
| benzyl | Cc1nc(Cc2ccccc2)cs1 | 1.361 |
| methyl | Cc1csc(C)n1 | 1.362 |
| isopropyl | Cc1nc(C(C)C)cs1 | 1.362 |
| carboxy | Cc1nc(C(=O)O)cs1 | 1.360 |
| cyclopropyl | Cc1nc(C2CC2)cs1 | 1.364 |